A relaxed molecule, calculated positions (nm). Atoms in no particular order

Positions:
C1 0.2303 -0.0113 -0.0820
H2 -0.2414 0.0160 -0.1679
H3 -0.0142 -0.2369 -0.0185
H4 -0.3491 0.1038 0.2412
H5 0.5360 0.0954 -0.0994
N6 -0.3338 0.0283 0.3067
H7 0.3983 0.1942 -0.0460
C8 -0.2554 -0.0112 0.0417
H9 0.2327 -0.2133 -0.0126
C10 0.0130 0.0810 -0.1275
H11 0.4082 0.1387 -0.2149
H12 -0.2646 -0.1620 0.3335
O13 0.3663 -0.0087 -0.0750
C14 0.4295 0.1124 -0.1111
C15 -0.0485 -0.0380 -0.0911
H16 -0.0478 0.1646 -0.1596
N17 -0.2395 -0.1097 0.1383
C18 0.1517 0.0956 -0.1235
C19 -0.2783 -0.0836 0.2597
C20 0.0322 -0.1441 -0.0490
H21 -0.3586 0.0350 0.4034
C22 0.1699 -0.1315 -0.0446
O23 -0.3065 0.0991 0.0587
H24 -0.2276 -0.1531 -0.1143
C25 -0.1988 -0.0503 -0.0929
H26 0.1959 0.1894 -0.1532

Bonds of each atom but hydrogen, with their lengths:
C1: O13 0.1362, C18 0.1390, C22 0.1396
N6: H4 0.1011, C19 0.1335, H21 0.1001
C8: N17 0.1389, O23 0.1227, C25 0.1512
C10: C15 0.1388, H16 0.1082, C18 0.1395
O13: C1 0.1362, C14 0.1413
C14: H5 0.1085, H7 0.1091, H11 0.1092, O13 0.1413
C15: C10 0.1388, C20 0.1398, C25 0.1508
N17: C8 0.1389, C19 0.1301
C18: C1 0.1390, C10 0.1395, H26 0.1079
C19: N6 0.1335, H12 0.1085, N17 0.1301
C20: H3 0.1081, C15 0.1398, C22 0.1383
C22: C1 0.1396, H9 0.1080, C20 0.1383
O23: C8 0.1227
C25: H2 0.1088, C8 0.1512, C15 0.1508, H24 0.1089

Double bonds: C8=O23, N17=C19
Aromatic bonds: C1:C18, C1:C22, C10:C15, C10:C18, C15:C20, C20:C22

SMILES: COc1ccc(CC(=O)/N=C\N)cc1

Atoms in the order of the SMILES: C14, O13, C1, C22, C20, C15, C25, C8, O23, N17, C19, N6, C10, C18